**Calculated geometry (gas phase, Å, at the energy minimum)**

**CC(=O)NCC(=O)C(=O)CO, C6H9NO4**

20
CC(=O)NCC(=O)C(=O)CO
O 1.275 0.931 -0.246
H -1.082 2.176 -0.648
N 1.156 -1.277 0.094
C 2.021 0.128 1.885
H -2.482 1.546 -1.514
H 1.273 0.630 2.496
H 1.272 -1.442 -2.002
H -2.801 1.048 1.075
H 1.140 -2.020 0.767
O -0.742 -0.115 -2.686
O -1.681 -0.603 0.519
H 2.901 0.763 1.842
C 1.468 -0.023 0.496
C -0.512 -0.431 -1.544
C -1.934 1.497 -0.569
H 2.278 -0.824 2.343
C 0.539 -1.473 -1.197
O -2.752 1.834 0.517
H 0.056 -2.450 -1.205
C -1.392 0.104 -0.424

Rotational constants (GHz): 1.451, 0.919, 0.715

**C=Cc1cccc(CCBr)c1, C10H11Br**

22
C=Cc1cccc(CCBr)c1
C -0.357 -0.435 0.789
H 1.133 3.086 0.195
H 1.102 2.127 2.471
C -0.323 1.513 -3.170
C -0.886 -1.829 1.007
H 0.149 -0.123 2.854
C 0.700 1.561 1.642
H -0.242 2.049 -4.104
H -0.867 0.579 -3.185
C 0.254 -2.828 0.915
H -1.356 -1.909 1.987
C 0.198 1.389 -0.722
H -0.737 -0.459 -1.310
H -1.640 -2.071 0.259
C -0.333 0.116 -0.486
Br -0.382 -4.646 1.200
C 0.228 2.003 -2.056
H 0.716 -2.823 -0.067
H 0.749 2.952 -2.111
H 1.009 -2.651 1.674
C 0.718 2.101 0.361
C 0.167 0.298 1.857

Rotational constants (GHz): 1.712, 0.284, 0.250

**C#CCC[C@](O)(OC)C1CC1, C9H14O2**

25
C#CCC[C@](O)(OC)C1CC1
H 1.759 1.687 -1.142
H -1.749 1.463 2.616
H 0.113 1.825 0.974
H 0.416 0.523 2.121
C 0.107 -0.127 0.118
H -4.012 2.093 -0.877
H -1.951 -0.178 2.017
C 2.205 -0.456 -1.430
H 0.805 -2.747 -0.403
C -1.660 0.832 1.731
C -0.199 0.825 1.273
C -0.239 -2.431 -0.404
C 1.602 -0.238 -0.072
H 3.071 -1.097 -1.491
H 3.317 1.146 -0.353
C -3.343 1.731 -0.136
O -0.435 0.319 -1.099
H 1.525 -0.503 -2.265
H 2.094 -0.718 0.764
H -0.863 -3.252 -0.064
C -2.595 1.326 0.719
C 2.351 0.874 -0.749
O -0.458 -1.364 0.504
H -0.527 -2.148 -1.416
H -1.336 0.618 -0.936

Rotational constants (GHz): 1.746, 0.772, 0.692

**COC(=O)[C@H](CC[C@H]1CNCOC1)c1cnsn1, C11H17N3O3S**

35
COC(=O)[C@H](CC[C@H]1CNCOC1)c1cnsn1
H 1.076 3.960 1.081
H -0.926 -1.213 1.635
N 3.100 -0.249 -2.836
C -0.658 0.083 -0.056
O 2.301 1.679 0.921
C -1.825 -2.164 -0.047
O 1.421 2.953 -0.703
C 1.623 4.089 0.151
C 1.581 0.630 -1.125
H -4.463 -3.131 1.577
H 2.680 4.208 0.371
C -3.873 -2.392 1.043
H -2.328 -1.875 -0.983
H 0.654 -1.292 -1.092
C 2.895 0.050 -1.563
H -4.395 -2.095 0.126
C 1.818 1.789 -0.179
C -1.491 -0.907 0.748
O -2.659 -3.039 0.691
H -2.613 0.560 1.886
H -0.558 1.003 0.529
C 0.727 -0.434 -0.423
N 5.011 -0.833 -1.372
H 1.246 4.939 -0.405
H 1.066 0.999 -2.010
N -3.702 -1.221 1.855
H 1.252 -0.763 0.477
C -2.803 -0.272 1.208
H -1.199 0.355 -0.968
C 3.995 -0.290 -0.725
H -3.323 -1.493 2.754
H -3.324 0.135 0.335
S 4.585 -0.908 -2.940
H 4.043 -0.126 0.340
H -0.934 -2.734 -0.301

Rotational constants (GHz): 0.552, 0.177, 0.143

**CC(=O)NC/C=C\c1cccc(N(C)C)c1, C13H18N2O**

34
CC(=O)NC/C=C\c1cccc(N(C)C)c1
C 2.490 -1.450 -1.235
C 0.247 -2.695 -1.133
C -1.146 0.259 0.808
C 1.090 2.060 -1.466
O 2.633 1.023 0.034
C -0.663 -1.644 -0.643
C 1.947 0.924 -0.973
N 1.895 -0.216 -1.706
C -2.432 0.322 0.242
C -0.282 -0.754 0.360
C 0.426 0.849 2.568
H -2.298 2.580 1.707
C -2.817 -0.583 -0.738
H 1.200 -0.280 -2.429
H -2.258 -2.274 -1.944
C 1.568 -2.634 -1.353
H 0.617 1.855 -2.424
H -1.277 2.627 3.134
H 0.277 -0.074 3.141
H 0.321 2.241 -0.717
H 0.602 1.664 3.264
H -3.140 1.067 0.567
H 1.705 2.954 -1.546
H -0.236 -3.639 -1.361
H -2.482 1.337 2.957
C -1.949 -1.569 -1.184
H -3.815 -0.516 -1.150
H 2.803 -1.273 -0.204
H 0.703 -0.850 0.791
H 2.046 -3.545 -1.692
H 3.399 -1.662 -1.800
H 1.313 0.751 1.948
C -1.756 1.962 2.421
N -0.732 1.184 1.756

Rotational constants (GHz): 0.661, 0.490, 0.355